Computed reaction enthalpies from bond strengths (gas phase, 298.15 K, bond dissociation enthalpies in kJ/mol, machine-learned potential, ±2 kJ/mol):

CC(=O)C=CCC(C)=O + hydrogen fluoride, F → CC(=O)F + C=CCC(C)=O: ΔH 1 kJ/mol
  broken: C-C in CC(=O)C=CCC(C)=O 404, F-H in hydrogen fluoride, F 570
  formed: C-F in CC(=O)F 509, C-H in C=CCC(C)=O 464